**Geometry (calculated, gas phase, Å, at the energy minimum)**

41
C10H19BN6O5
N 2.2898 -2.6819 -0.8491
H -2.6108 0.5433 -3.1873
N -0.0287 -3.0416 -0.5207
H 3.3253 1.7285 0.4962
B -1.5416 -0.9299 -2.6543
H -2.1029 -2.7423 -0.2689
H 1.3767 -2.4802 0.9864
O -0.2882 1.7237 2.4185
H 2.6426 1.3068 -1.0774
H -0.4894 -2.5174 -2.2060
N -2.3756 3.6697 0.4757
C 0.6497 -0.8457 -0.1864
N 3.4955 -2.0288 -0.4442
H 3.9507 -2.6306 0.2279
H 2.3592 2.9134 -0.4025
C -1.6497 -0.3317 -1.1415
H 0.8818 -0.4852 -1.1981
C 0.9927 2.0255 1.8632
O 1.3146 -0.0579 0.7694
C -1.3202 2.3446 1.8184
H -4.2323 3.1127 1.0265
H 0.3341 1.5461 -0.1020
N -3.2521 2.9795 1.1965
N -1.1810 3.2850 0.8586
O -0.8711 -2.0485 -2.9790
C 1.2057 1.3502 0.5263
H 2.1329 -2.4437 -1.8210
O -2.3723 0.6425 -0.9767
H -1.1798 -2.6912 1.2422
H -1.1566 -0.3668 0.9266
H 1.7117 1.6410 2.5830
H 3.2848 -1.1528 0.0234
O -2.1833 -0.2137 -3.6034
C -2.6549 2.1249 2.0576
C -0.8891 -0.9204 0.0279
C 1.1381 -2.2981 -0.0698
C 2.4604 1.8577 -0.1553
H 0.0717 -4.0319 -0.3412
H -3.1868 1.4714 2.7207
H 1.1081 3.1038 1.7595
C -1.1600 -2.4297 0.1803

Structure: C[C@H](COc1c[nH]nn1)O[C@H]1[C@H](NN)NC[C@@H]1C(=O)B(O)O